Bond dissociation enthalpy by substituent, calculated (gas phase, 298.15 K, ±2 kJ/mol):

substituent: molecule, product, bond dissociation enthalpy (kJ/mol)
dimethylphosphino: CP(C)c1ccc(C#N)cc1, CP(C)c1c[c]c(C#N)cc1 + [H], 476.3
dimethylamino: CN(C)c1ccc(C#N)cc1, CN(C)c1c[c]c(C#N)cc1 + [H], 476.6
hydroxymethyl: N#Cc1ccc(CO)cc1, N#Cc1[c]cc(CO)cc1 + [H], 477.4
methoxy: COc1ccc(C#N)cc1, COc1c[c]c(C#N)cc1 + [H], 477.8
amino: N#Cc1ccc(N)cc1, N#Cc1[c]cc(N)cc1 + [H], 478.1
methoxymethyl: COCc1ccc(C#N)cc1, COCc1c[c]c(C#N)cc1 + [H], 478.1
methylthio: CSc1ccc(C#N)cc1, CSc1c[c]c(C#N)cc1 + [H], 478.8
methylsulfinyl: CS(=O)c1ccc(C#N)cc1, CS(=O)c1c[c]c(C#N)cc1 + [H], 479.0
hydroxy: N#Cc1ccc(O)cc1, N#Cc1[c]cc(O)cc1 + [H], 479.1
fluoromethyl: N#Cc1ccc(CF)cc1, N#Cc1[c]cc(CF)cc1 + [H], 479.3
carboxy: N#Cc1ccc(C(=O)O)cc1, N#Cc1[c]cc(C(=O)O)cc1 + [H], 480.7
trifluoromethyl: N#Cc1ccc(C(F)(F)F)cc1, N#Cc1[c]cc(C(F)(F)F)cc1 + [H], 481.9

silyl: O=C(CS)NC[SiH3], O=[C]CS + [NH]C[SiH3], 395.7
chloro: O=C(CS)NCCl, O=[C]CS + [NH]CCl, 406.4
carbamoyl: NC(=O)CNC(=O)CS, [NH]CC(N)=O + O=[C]CS, 407.7
aminomethyl: NCCNC(=O)CS, [NH]CCN + O=[C]CS, 407.8
methoxycarbonyl: COC(=O)CNC(=O)CS, COC(=O)C[NH] + O=[C]CS, 410.3
ethyl: CCCNC(=O)CS, CCC[NH] + O=[C]CS, 410.6
methoxy: COCNC(=O)CS, COC[NH] + O=[C]CS, 411.4
formyl: O=CCNC(=O)CS, [NH]CC=O + O=[C]CS, 412.1
acetyl: CC(=O)CNC(=O)CS, CC(=O)C[NH] + O=[C]CS, 412.8
phenyl: O=C(CS)NCc1ccccc1, O=[C]CS + [NH]Cc1ccccc1, 412.9
trifluoromethyl: O=C(CS)NCC(F)(F)F, O=[C]CS + [NH]CC(F)(F)F, 413.0
dimethylamino: CN(C)CNC(=O)CS, CN(C)C[NH] + O=[C]CS, 413.0

4-aminophenyl: Nc1ccc(C(N)(O)CC=O)cc1, Nc1ccc([C](O)CC=O)cc1 + [NH2], 327.0
cyano: N#CC(N)(O)CC=O, N#C[C](O)CC=O + [NH2], 329.1
mercapto: NC(O)(S)CC=O, [NH2] + O=CC[C](O)S, 353.0
isopropyl: CC(C)C(N)(O)CC=O, CC(C)[C](O)CC=O + [NH2], 367.1
propargyl: C#CCC(N)(O)CC=O, C#CC[C](O)CC=O + [NH2], 367.9
H: NC(O)CC=O, [NH2] + O=CC[CH]O, 371.4
trifluoromethoxy: NC(O)(CC=O)OC(F)(F)F, [NH2] + O=CC[C](O)OC(F)(F)F, 395.8